# Calculated electron affinities of radicals (isolated molecules, 298.15 K, machine-learned potential, ±0.6 kcal/mol)

radical: anion; electron affinity (kcal/mol)
[NH]c1ccc(C(O)C=CC(=O)C(F)F)cc1: [NH-]c1ccc(C(O)C=CC(=O)C(F)F)cc1; 50.7
Nc1ccc(C([O])C=CC(=O)C(F)F)cc1: Nc1ccc(C([O-])C=CC(=O)C(F)F)cc1; 64.3
Nc1ccc(C(O)C=CC(=O)[C](F)F)cc1: Nc1ccc(C(O)C=CC(=O)[C-](F)F)cc1; 57.2